Computed bonds broken and formed (gas phase, 298.15 K, bond dissociation enthalpies in kcal/mol, from a machine-learned potential, ±0.5 kcal/mol)

C#Cc1cccc(C=O)c1 + CCl → C#Cc1cccc(C)c1 + O=CCl; broken C-C in C#Cc1cccc(C=O)c1 98.8, C-Cl in CCl 83.6; formed C-C in C#Cc1cccc(C)c1 103.5, C-Cl in O=CCl 82.9; ΔH 182.4 - 186.4 = -4.0 kcal/mol